Calculated effects of one substituent (gas phase, 298.15 K, machine-learned potential, ±2 kJ/mol):

Bond dissociation enthalpy:

substituent	molecule	product	bond dissociation enthalpy (kJ/mol)
methylthio	CSCOc1cccc(Cc2ccccc2)c1	CSCOc1[c]ccc(Cc2ccccc2)c1 + [H]	469.6
isopropyl	CC(C)COc1cccc(Cc2ccccc2)c1	CC(C)COc1[c]ccc(Cc2ccccc2)c1 + [H]	473.4
aminomethyl	NCCOc1cccc(Cc2ccccc2)c1	NCCOc1[c]ccc(Cc2ccccc2)c1 + [H]	474.1
vinyl	C=CCOc1cccc(Cc2ccccc2)c1	C=CCOc1[c]ccc(Cc2ccccc2)c1 + [H]	475.7
ethynyl	C#CCOc1cccc(Cc2ccccc2)c1	C#CCOc1[c]ccc(Cc2ccccc2)c1 + [H]	476.8

Deprotonation enthalpy:

substituent	molecule	product	deprotonation enthalpy (kJ/mol)
formyl	O=CCNC(=O)OCC(=O)O	O=C[CH-]NC(=O)OCC(=O)O	1395.7
nitro	O=C(O)COC(=O)NC[N+](=O)[O-]	O=C(O)COC(=O)N[CH-][N+](=O)[O-]	1415.6
acetyl	CC(=O)CNC(=O)OCC(=O)O	CC(=O)[CH-]NC(=O)OCC(=O)O	1434.7
carbamoyl	NC(=O)CNC(=O)OCC(=O)O	NC(=O)[CH-]NC(=O)OCC(=O)O	1450.9
methoxycarbonyl	COC(=O)CNC(=O)OCC(=O)O	COC(=O)[CH-]NC(=O)OCC(=O)O	1464.0